Bonds broken and formed, calculated (gas phase, 298.15 K, bond dissociation enthalpies in kJ/mol, from a machine-learned potential, ±2 kJ/mol)

CSCC(=O)NCCO + water (O) → hydrogen peroxide (OO) + CCNC(=O)CSC; broken O-C in CSCC(=O)NCCO 405, O-H in water (O) 496; formed O-O in hydrogen peroxide (OO) 210, C-H in CCNC(=O)CSC 428; ΔH 901 - 638 = 263 kJ/mol